Enthalpies of isomers of C14H19N3O, calculated (isolated molecules, 298.15 K, ±0.3 kcal/mol)

isomer,relative enthalpy (kcal/mol)
c1cc2c(nn1)NC[C@H]2O[C@H]1CCC[C@@H]2CC[C@H]21,5.2
c1cc2c(nn1)NC[C@H]2O[C@H]1CCC[C@H]2CC[C@@H]21,4.0
c1cc2c(nn1)NC[C@H]2O[C@H]1CCC[C@H]2CC[C@H]21,0.3
c1cc2c(nn1)NC[C@H]2O[C@H]1CCC[C@@H]2CC[C@@H]21,0.0